**Conformers, calculated (gas phase, atoms numbered as in the SMILES, hydrogens last, ±0.4 kJ/mol)**

**CC(=O)CC#CCc1ccc(F)cc1**

| conformer | shape | energy above the lowest (kJ/mol) |
| --- | --- | --- |
| 1 | C1-C2-C4-C5 -37°; C6-C7-C8-C9 114° | 0.00 |
| 2 | C1-C2-C4-C5 -37°; C6-C7-C8-C9 -75° | 0.32 |
| 3 | C1-C2-C4-C5 -36°; C6-C7-C8-C9 -91° | 1.97 |
| 4 | C1-C2-C4-C5 -36°; C6-C7-C8-C9 -98° | 3.11 |
| 5 | C1-C2-C4-C5 -43°; C6-C7-C8-C9 89° | 3.22 |

**CCOc1cc(CN)oc1S(=O)(=O)Nc1nc(S(N)(=O)=O)n[nH]1**

| conformer | shape | energy above the lowest (kJ/mol) |
| --- | --- | --- |
| 1 | C1-C2-O3-C4 172°; C2-O3-C4-C5 25°; C5-C6-C7-N8 118°; C6-C7-N8-H32 61°; O9-C10-S11-O12 -27°; hydrogen bond N23-H···O12 2.27 Å | 0.00 |
| 2 | C1-C2-O3-C4 -81°; C2-O3-C4-C5 0°; C5-C6-C7-N8 113°; C6-C7-N8-H32 61°; O9-C10-S11-O12 19° | 4.31 |
| 3 | C1-C2-O3-C4 76°; C2-O3-C4-C5 6°; C5-C6-C7-N8 -120°; C6-C7-N8-H32 -64°; O9-C10-S11-O12 29°; hydrogen bond N23-H···O13 2.19 Å | 4.36 |
| 4 | C1-C2-O3-C4 -77°; C2-O3-C4-C5 -8°; C5-C6-C7-N8 -123°; C6-C7-N8-H32 -61°; O9-C10-S11-O12 -177° | 4.88 |
| 5 | C1-C2-O3-C4 -74°; C2-O3-C4-C5 -14°; C5-C6-C7-N8 -114°; C6-C7-N8-H32 57°; O9-C10-S11-O12 -113°; hydrogen bond N23-H···O13 2.23 Å | 5.80 |